# Computed conformers (isolated molecules, atoms numbered as in the SMILES, hydrogens last, from a machine-learned potential, ±0.1 kcal/mol)

## Cc1ccc(COCCO)cc1

| conformer | shape | relative energy (kcal/mol) |
| --- | --- | --- |
| 1 | C4-C5-C6-O7 129°; C5-C6-O7-C8 -67°; C6-O7-C8-C9 -175°; O7-C8-C9-O10 61°; C8-C9-O10-H24 -51° | 0.00 |
| 2 | C4-C5-C6-O7 -121°; C5-C6-O7-C8 67°; C6-O7-C8-C9 173°; O7-C8-C9-O10 -60°; C8-C9-O10-H24 49° | 0.02 |
| 3 | C4-C5-C6-O7 -51°; C5-C6-O7-C8 -68°; C6-O7-C8-C9 176°; O7-C8-C9-O10 -61°; C8-C9-O10-H24 51° | 0.34 |
| 4 | C4-C5-C6-O7 -71°; C5-C6-O7-C8 -179°; C6-O7-C8-C9 175°; O7-C8-C9-O10 -60°; C8-C9-O10-H24 51° | 0.72 |
| 5 | C4-C5-C6-O7 138°; C5-C6-O7-C8 179°; C6-O7-C8-C9 175°; O7-C8-C9-O10 -61°; C8-C9-O10-H24 51° | 0.76 |

## C=C(C)NC(=O)NC(F)F

| conformer | shape | relative energy (kcal/mol) |
| --- | --- | --- |
| 1 | C1-C2-N4-C5 -33°; C2-N4-C5-O6 176°; N4-C5-N7-C8 -171°; C5-N7-C8-F9 -144° | 0.00 |
| 2 | C1-C2-N4-C5 -1°; C2-N4-C5-O6 -1°; N4-C5-N7-C8 -171°; C5-N7-C8-F9 -148° | 0.56 |
| 3 | C1-C2-N4-C5 1°; C2-N4-C5-O6 -5°; N4-C5-N7-C8 -30°; C5-N7-C8-F9 -49° | 1.14 |

## C/C=C/c1cccc(P(C)C)c1

| conformer | shape | relative energy (kcal/mol) |
| --- | --- | --- |
| 1 | C2-C3-C4-C5 172°; C7-C8-P9-C10 -53° | 0.00 |
| 2 | C2-C3-C4-C5 -10°; C7-C8-P9-C10 -132° | 0.03 |
| 3 | C2-C3-C4-C5 12°; C7-C8-P9-C10 -50° | 0.09 |
| 4 | C2-C3-C4-C5 163°; C7-C8-P9-C10 -134° | 0.13 |
| 5 | C2-C3-C4-C5 166°; C7-C8-P9-C10 172° | 0.18 |